**Conformers, calculated (isolated molecules, atoms numbered as in the SMILES, hydrogens last, ±0.004 eV)**

**COC(=O)c1[nH]nc(Br)c1CO**

conformer: shape, relative energy (eV)
- 1: C1-O2-C3-O4 1°; O2-C3-C5-N6 2°; C8-C10-C11-O12 127°; C10-C11-O12-H19 67°; hydrogen bond O12-H···O4 2.01 Å, 0.000
- 2: C1-O2-C3-O4 1°; O2-C3-C5-N6 -177°; C8-C10-C11-O12 116°; C10-C11-O12-H19 66°, 0.039
- 3: C1-O2-C3-O4 -1°; O2-C3-C5-N6 179°; C8-C10-C11-O12 73°; C10-C11-O12-H19 -65°, 0.054
- 4: C1-O2-C3-O4 0°; O2-C3-C5-N6 -4°; C8-C10-C11-O12 67°; C10-C11-O12-H19 -66°, 0.087

**Cl[C@@]12CCCC[C@H]1NCCC2**

- 1: Cl1 on C2 axial; C11 on C2 equatorial; N8 on C7 equatorial; Cl1 on C2 axial; C3 on C2 equatorial; C6 on C7 equatorial, 0.000
- 2: Cl1 on C2 axial; C11 on C2 equatorial; N8 on C7 equatorial; Cl1 on C2 axial; C3 on C2 equatorial; C6 on C7 equatorial, 0.068
- 3: differs in other angles, 0.289
- 4: differs in other angles, 0.348

**COC(=O)CC[C@@H](C)S(C)(=O)=O**

- 1: C1-O2-C3-O4 -5°; O2-C3-C5-C6 -160°; C3-C5-C6-C7 92°; C5-C6-C7-C8 173°; C6-C7-S9-C10 -62°, 0.000
- 2: C1-O2-C3-O4 0°; O2-C3-C5-C6 -175°; C3-C5-C6-C7 70°; C5-C6-C7-C8 81°; C6-C7-S9-C10 70°, 0.019
- 3: C1-O2-C3-O4 1°; O2-C3-C5-C6 176°; C3-C5-C6-C7 -60°; C5-C6-C7-C8 176°; C6-C7-S9-C10 -174°, 0.020
- 4: C1-O2-C3-O4 1°; O2-C3-C5-C6 171°; C3-C5-C6-C7 -61°; C5-C6-C7-C8 175°; C6-C7-S9-C10 -54°, 0.059
- 5: C1-O2-C3-O4 -1°; O2-C3-C5-C6 152°; C3-C5-C6-C7 -82°; C5-C6-C7-C8 59°; C6-C7-S9-C10 -68°, 0.073